**Heats of reaction, calculated (gas phase, 298.15 K, ±3 kJ/mol)**

reaction: type | heat of reaction (kJ/mol) | Gibbs energy of reaction (kJ/mol)
NCc1cc(N)on1 + nitric acid, O[N+](=O)[O-] ⇌ NCc1noc(N)c1[N+](=O)[O-] + water, O: nitration of the aromatic ring with nitric acid | -142 | -134
NCc1cc(N)on1 + chlorine, ClCl ⇌ NCc1noc(N)c1Cl + hydrogen chloride, Cl: chlorination of the aromatic ring | -110 | -109